# Reaction energies, computed (gas phase, 298.15 K, ±1.5 to 4 kJ/mol)

reaction: type | heat of reaction (kJ/mol)
C#Cc1c[nH]c(C(F)(F)F)n1 + methane, C ⇌ acetylene, C#C + Cc1c[nH]c(C(F)(F)F)n1: exchange of groups with methane | 21
C#Cc1c[nH]c(C(F)(F)F)n1 + chlorine, ClCl ⇌ C#Cc1nc(C(F)(F)F)[nH]c1Cl + hydrogen chloride, Cl: chlorination of the aromatic ring | -104
CC(C)C1NC1C#N + water, O ⇌ CC(C)C1NC1C(N)=O: addition of water to the C≡N bond | -91
CC(C)C1NC1C#N + methane, C ⇌ CC1NC1C#N + propane, CCC: exchange of groups with methane | 21
CC(CC#N)C(=O)OO + chlorine, ClCl ⇌ N#CCC(CCl)C(=O)OO + hydrogen chloride, Cl: chlorination of a saturated carbon | -107
CC(CC#N)C(=O)OO + water, O ⇌ CC(CC(N)=O)C(=O)OO: addition of water to the C≡N bond | -80
C1=CC(c2ccncc2)C1 + hydrogen bromide, Br ⇌ BrC1CCC1c1ccncc1: addition of hydrogen bromide to the C=C bond | -94
C1=CC(c2ccncc2)C1 + water, O ⇌ OC1CCC1c1ccncc1: addition of water to the C=C bond | -67
O=CC(Br)Cc1ccc(Cl)cc1 + methylamine, CN ⇌ CN=CC(Br)Cc1ccc(Cl)cc1 + water, O: imine formation with methylamine | -27
O=CC(Br)Cc1ccc(Cl)cc1 + methane, C ⇌ acetaldehyde, CC=O + Clc1ccc(CCBr)cc1: exchange of groups with methane | 10
CBS(C)=O + chlorine, ClCl ⇌ CS(=O)BCCl + hydrogen chloride, Cl: chlorination of a saturated carbon | -109
CBS(C)=O + chlorine, ClCl ⇌ CBS(=O)CCl + hydrogen chloride, Cl: chlorination of a saturated carbon | -107
C=CC(OCC=CCC(C)=O)S(C)(=O)=O + water, O ⇌ C=CC(OCCC(O)CC(C)=O)S(C)(=O)=O: addition of water to the C=C bond | -57
C=CC(OCC=CCC(C)=O)S(C)(=O)=O + 1,3-butadiene, C=CC=C ⇌ CC(=O)CC=CCOC(C1CC=CCC1)S(C)(=O)=O: Diels-Alder reaction with 1,3-butadiene | -163
O=CCc1ccncc1 + water, O ⇌ OC(O)Cc1ccncc1: hydration of the carbonyl group | -38
O=CCc1ccncc1 + methylamine, CN ⇌ CN=CCc1ccncc1 + water, O: imine formation with methylamine | -25
CCCC(O)CC(F)(F)F + methane, C ⇌ CC(O)CC(F)(F)F + propane, CCC: exchange of groups with methane | 11
CCCC(O)CC(F)(F)F ⇌ CCCC=CC(F)(F)F + water, O: loss of water | 53
N#CC1CC(=O)N(C(N)=O)C1 + water, O ⇌ ammonia, N + N#CC1CC(=O)N(C(=O)O)C1: hydrolysis of the C(=O)-N bond | 17
N#CC1CC(=O)N(C(N)=O)C1 + chlorine, ClCl ⇌ N#CC1CC(=O)N(C(N)=O)C1Cl + hydrogen chloride, Cl: chlorination of a saturated carbon | -118
[C-]#[N+]CN ⇌ N#CCN: rearrangement of the isocyanide to the nitrile | -81
[C-]#[N+]CN + chlorine, ClCl ⇌ [C-]#[N+]C(N)Cl + hydrogen chloride, Cl: chlorination of a saturated carbon | -113
NC(=O)NC=O + water, O ⇌ NC(=O)O + formamide, NC=O: hydrolysis of the C(=O)-N bond | 4
NC(=O)NC=O + water, O ⇌ ammonia, N + O=CNC(=O)O: hydrolysis of the C(=O)-N bond | 17